Geometry, calculated (isolated molecules, Å, at the energy minimum)

27
C11H13NO2
C -0.5029 3.0518 -1.3794
H 2.4414 -3.7088 1.1946
C 1.8121 3.4460 -0.8447
C 1.9206 2.1367 -0.3900
H 1.3011 -4.3986 0.0130
H 2.8602 1.7754 0.0038
C 0.4967 -2.8622 1.2351
H -1.5906 0.3149 1.1495
H -2.7020 -2.6847 1.2649
H -1.5391 -1.5975 2.0929
H 0.5002 4.9203 -1.6921
H 0.9173 0.2696 -0.0677
C -1.5918 0.8080 -1.0096
O -0.7899 -3.2394 1.0915
H 1.1537 -4.8295 1.7096
C -1.6444 -0.1321 0.1504
H 2.6662 4.1072 -0.8084
H -2.5068 1.4052 -1.0252
O 0.8345 -1.7361 1.4974
C -1.7420 -2.1817 1.1915
C 1.4183 -4.0245 1.0279
N -1.7100 -1.3893 -0.0128
C 0.5957 3.9026 -1.3404
C 0.8220 1.2842 -0.4342
C -0.4010 1.7349 -0.9331
H -1.4499 3.4128 -1.7604
H -1.5696 0.2148 -1.9243

Structure: CC(=O)OC/N=C/Cc1ccccc1